Proton affinities, calculated (gas phase, 298.15 K, from a machine-learned potential, ±0.02 eV)

O=C(CCl)c1cccs1

ion formed	atom	proton affinity (eV)
[OH+]=C(CCl)c1cccs1	O	8.927

O=C(CF)COc1ccccc1

ion formed	atom	proton affinity (eV)
[OH+]=C(CF)COc1ccccc1	O	8.433
O=C(CF)C[OH+]c1ccccc1	O	8.424

O=C(CF)Cc1ccccc1

ion formed	atom	proton affinity (eV)
[OH+]=C(CF)Cc1ccccc1	O	8.501

O=C(CF)c1ccccc1

ion formed	atom	proton affinity (eV)
[OH+]=C(CF)c1ccccc1	O	8.561

O=C(CO)CCO

ion formed	atom	proton affinity (eV)
OCCC(=[OH+])CO	O	8.691

O=C(CO)CF

ion formed	atom	proton affinity (eV)
OCC(=[OH+])CF	O	8.212
O=C(C[OH2+])CF	O	7.971

O=C(CO)CO

ion formed	atom	proton affinity (eV)
OCC(=[OH+])CO	O	8.443
O=C(CO)C[OH2+]	O	8.182